Calculated bond lengths and angles (isolated molecules, atoms numbered as in the SMILES, hydrogens last)

NN[C@@H]1C[C@@H](F)Cc2c(C(=O)[C@]34CCN[C@@H]3NC4)cccc21:

| bond | length (Å) |
| --- | --- |
| N1-N2 | 1.431 |
| N2-C3 | 1.468 |
| C3-C4 | 1.521 |
| C4-C5 | 1.505 |
| C5-F6 | 1.402 |
| C5-C7 | 1.508 |
| C7-C8 | 1.509 |
| C8:C9 | 1.403 |
| C9-C10 | 1.500 |
| C10=O11 | 1.218 |
| C10-C12 | 1.522 |
| C12-C13 | 1.529 |
| C13-C14 | 1.599 |
| C14-N15 | 1.502 |
| N15-C16 | 1.436 |
| C16-N17 | 1.474 |
| N17-C18 | 1.512 |
| C9:C19 | 1.391 |
| C19:C20 | 1.388 |
| C20:C21 | 1.386 |
| C21:C22 | 1.398 |
| C22-C3 | 1.517 |
| C22:C8 | 1.401 |
| C16-C12 | 1.529 |
| C18-C12 | 1.559 |

| angle | value (degrees) |
| --- | --- |
| N1-N2-C3 | 109.3 |
| N2-C3-C4 | 108.0 |
| N2-C3-C22 | 109.9 |
| C4-C3-C22 | 112.7 |
| C3-C4-C5 | 111.4 |
| C4-C5-F6 | 108.6 |
| C4-C5-C7 | 111.6 |
| F6-C5-C7 | 108.8 |
| C5-C7-C8 | 113.2 |
| C7-C8-C9 | 119.5 |
| C7-C8-C22 | 121.7 |
| C9-C8-C22 | 118.7 |
| C8-C9-C10 | 121.5 |
| C8-C9-C19 | 121.2 |

NN[C@@H]1C[C@H](F)Cc2c(C(=O)[C@@]34CCN[C@@H]3NC4)cccc21:

| bond | length (Å) |
| --- | --- |
| N1-N2 | 1.428 |
| N2-C3 | 1.461 |
| C3-C4 | 1.525 |
| C4-C5 | 1.504 |
| C5-F6 | 1.393 |
| C5-C7 | 1.509 |
| C7-C8 | 1.513 |
| C8:C9 | 1.410 |
| C9-C10 | 1.492 |
| C10=O11 | 1.217 |
| C10-C12 | 1.510 |
| C12-C13 | 1.531 |
| C13-C14 | 1.536 |
| C14-N15 | 1.466 |
| N15-C16 | 1.446 |
| C16-N17 | 1.472 |
| N17-C18 | 1.479 |
| C9:C19 | 1.393 |
| C19:C20 | 1.387 |
| C20:C21 | 1.385 |
| C21:C22 | 1.398 |
| C22-C3 | 1.520 |
| C22:C8 | 1.402 |
| C16-C12 | 1.571 |
| C18-C12 | 1.545 |

| angle | value (degrees) |
| --- | --- |
| N1-N2-C3 | 109.9 |
| N2-C3-C4 | 113.5 |
| N2-C3-C22 | 109.1 |
| C4-C3-C22 | 112.1 |
| C3-C4-C5 | 109.3 |
| C4-C5-F6 | 109.8 |
| C4-C5-C7 | 110.6 |
| F6-C5-C7 | 108.5 |
| C5-C7-C8 | 111.6 |
| C7-C8-C9 | 120.6 |
| C7-C8-C22 | 120.9 |
| C9-C8-C22 | 118.5 |
| C8-C9-C10 | 121.7 |
| C8-C9-C19 | 120.6 |

NN[C@@H]1C[C@@H](F)c2nc(CC(O)O)oc21:

| bond | length (Å) |
| --- | --- |
| N1-N2 | 1.420 |
| N2-C3 | 1.457 |
| C3-C4 | 1.559 |
| C4-C5 | 1.544 |
| C5-F6 | 1.397 |
| C5-C7 | 1.484 |
| C7:N8 | 1.388 |
| N8:C9 | 1.298 |
| C9-C10 | 1.485 |
| C10-C11 | 1.526 |
| C11-O12 | 1.391 |
| C11-O13 | 1.411 |
| C9:O14 | 1.370 |
| O14:C15 | 1.360 |
| C15-C3 | 1.493 |
| C15:C7 | 1.337 |

| angle | value (degrees) |
| --- | --- |
| N1-N2-C3 | 115.9 |
| N2-C3-C4 | 112.0 |
| N2-C3-C15 | 118.0 |
| C4-C3-C15 | 98.5 |
| C3-C4-C5 | 109.7 |
| C4-C5-F6 | 109.9 |
| C4-C5-C7 | 101.5 |
| F6-C5-C7 | 110.3 |
| C5-C7-N8 | 138.7 |
| C5-C7-C15 | 111.4 |
| N8-C7-C15 | 109.7 |
| C7-N8-C9 | 103.3 |
| N8-C9-C10 | 127.0 |
| N8-C9-O14 | 114.9 |